Bond strengths (computed, gas phase, 298.15 K, some bonds left out, from a machine-learned potential, ±0.02 eV)

C=Cc1cc(SC)on1

bond	radicals formed	bond dissociation enthalpy (eV)
C-C	[CH]=C + CSc1c[c]no1	5.260
C-S	C=Cc1c[c]on1 + C[S]	4.008
C-S	C=Cc1cc([S])on1 + [CH3]	2.863
C-H	[CH]=Cc1cc(SC)on1 + [H]	4.843
C-H	C=[C]c1cc(SC)on1 + [H]	4.697
C-H	C=Cc1[c]c(SC)on1 + [H]	5.266
C-H	[CH2]Sc1cc(C=C)no1 + [H]	4.142

ON=Cc1cnccn1

bond	radicals formed	bond dissociation enthalpy (eV)
N-O	[OH] + [N]=Cc1cnccn1	2.748
C-C	[CH]=NO + [c]1cnccn1	4.662
O-H	[O]N=Cc1cnccn1 + [H]	3.625
C-H	ON=Cc1[c]nccn1 + [H]	4.688
C-H	ON=Cc1cn[c]cn1 + [H]	4.692
C-H	ON=Cc1cnc[c]n1 + [H]	4.677

CC(=O)C(O)C(=O)OCBr

bond	radicals formed	bond dissociation enthalpy (eV)
C-C	[CH3] + O=[C]C(O)C(=O)OCBr	3.824
C-C	C[C]=O + O=C([CH]O)OCBr	2.905
C-O	CC(=O)[CH]C(=O)OCBr + [OH]	3.896
C-C	CC(=O)[CH]O + O=[C]OCBr	3.162
C-O	CC(=O)C(O)[C]=O + [O]CBr	4.146
C-O	CC(=O)C(O)C([O])=O + [CH2]Br	3.808
C-Br	[CH2]OC(=O)C(O)C(C)=O + [Br]	2.972
C-H	[CH2]C(=O)C(O)C(=O)OCBr + [H]	4.175
C-H	CC(=O)[C](O)C(=O)OCBr + [H]	3.374
O-H	CC(=O)C([O])C(=O)OCBr + [H]	4.728
C-H	CC(=O)C(O)C(=O)O[CH]Br + [H]	4.364

CSC(O)CCl

bond	radicals formed	bond dissociation enthalpy (eV)
C-S	[CH3] + OC([S])CCl	3.267
C-S	C[S] + O[CH]CCl	2.979
C-O	CS[CH]CCl + [OH]	3.823
C-C	CS[CH]O + [CH2]Cl	3.581
C-Cl	[CH2]C(O)SC + [Cl]	3.632
C-H	[CH2]SC(O)CCl + [H]	4.114
C-H	CS[C](O)CCl + [H]	3.945
O-H	CSC([O])CCl + [H]	4.477
C-H	CSC(O)[CH]Cl + [H]	4.250

CCC=CC(=O)CCN

bond	radicals formed	bond dissociation enthalpy (eV)
C-C	[CH3] + [CH2]C=CC(=O)CCN	3.170
C-C	[CH2]C + [CH]=CC(=O)CCN	4.376
C-C	[CH]=CCC + NCC[C]=O	4.238
C-C	CCC=C[C]=O + [CH2]CN	3.678
C-C	[CH2]C(=O)C=CCC + [CH2]N	3.384
C-N	[CH2]CC(=O)C=CCC + [NH2]	3.763
C-H	[CH2]CC=CC(=O)CCN + [H]	4.418
C-H	C[CH]C=CC(=O)CCN + [H]	3.554
C-H	CC[C]=CC(=O)CCN + [H]	4.649
C-H	CCC=[C]C(=O)CCN + [H]	4.759
C-H	CCC=CC(=O)[CH]CN + [H]	4.034
C-H	CCC=CC(=O)C[CH]N + [H]	3.991
N-H	CCC=CC(=O)CC[NH] + [H]	4.367

NCC1CCC(=O)C([N+](=O)[O-])C1

bond	radicals formed	bond dissociation enthalpy (eV)
C-N	[NH2] + [CH2]C1CCC(=O)C([N+](=O)[O-])C1	3.751
C-C	[CH2]N + O=C1CC[CH]CC1[N+](=O)[O-]	3.572
N-H	[NH]CC1CCC(=O)C([N+](=O)[O-])C1 + [H]	4.320
C-H	N[CH]C1CCC(=O)C([N+](=O)[O-])C1 + [H]	4.005
C-H	NC[C]1CCC(=O)C([N+](=O)[O-])C1 + [H]	4.253
C-H	NCC1[CH]CC(=O)C([N+](=O)[O-])C1 + [H]	4.301
C-H	NCC1C[CH]C(=O)C([N+](=O)[O-])C1 + [H]	3.953
C-H	NCC1CCC(=O)[C]([N+](=O)[O-])C1 + [H]	4.062
C-H	NCC1[CH]C([N+](=O)[O-])C(=O)CC1 + [H]	4.297
C-N	NCC1C[CH]C(=O)CC1 + O=[N+][O-]	2.189

COC1CCC(=O)C(C(F)(F)F)C1

bond	radicals formed	bond dissociation enthalpy (eV)
C-O	[CH3] + [O]C1CCC(=O)C(C(F)(F)F)C1	3.704
C-O	C[O] + O=C1CC[CH]CC1C(F)(F)F	3.799
C-C	COC1C[CH]C(=O)CC1 + F[C](F)F	3.877
C-F	COC1CCC(=O)C([C](F)F)C1 + [F]	5.490
C-H	[CH2]OC1CCC(=O)C(C(F)(F)F)C1 + [H]	4.163
C-H	CO[C]1CCC(=O)C(C(F)(F)F)C1 + [H]	4.195
C-H	COC1[CH]CC(=O)C(C(F)(F)F)C1 + [H]	4.312
C-H	COC1C[CH]C(=O)C(C(F)(F)F)C1 + [H]	4.001
C-H	COC1CCC(=O)[C](C(F)(F)F)C1 + [H]	4.123
C-H	COC1[CH]C(C(F)(F)F)C(=O)CC1 + [H]	4.328

C[Si](C)(C)c1ncccc1CO

bond	radicals formed	bond dissociation enthalpy (eV)
C-Si	[CH3] + C[Si](C)c1ncccc1CO	3.964
C-Si	C[Si](C)C + OCc1[c]nccc1	4.147
C-C	C[Si](C)(C)c1[c]cccn1 + [CH2]O	4.211
C-O	[CH2]c1cccnc1[Si](C)(C)C + [OH]	3.553
C-H	[CH2][Si](C)(C)c1ncccc1CO + [H]	4.360
C-H	C[Si](C)(C)c1n[c]ccc1CO + [H]	4.624
C-H	C[Si](C)(C)c1nc[c]cc1CO + [H]	4.882
C-H	C[Si](C)(C)c1ncc[c]c1CO + [H]	4.811
C-H	C[Si](C)(C)c1ncccc1[CH]O + [H]	3.621
O-H	C[Si](C)(C)c1ncccc1C[O] + [H]	4.582